# Computed bond strengths (isolated molecules, 298.15 K, machine-learned potential, ±2 kJ/mol)

## C#CCCOS(=O)(=O)O

bond: radicals formed | bond dissociation enthalpy (kJ/mol)
C-C: C#C[CH2] + [CH2]OS(=O)(=O)O | 337
O-S: C#CCC[O] + O=[S](=O)O | 351
C-H: C#C[CH]COS(=O)(=O)O + [H] (hydrogen atom) | 378
C-O: C#CC[CH2] + [O]S(=O)(=O)O | 380
O-S: C#CCCO[S](=O)=O + [OH] (hydroxyl radical) | 390
C-H: C#CC[CH]OS(=O)(=O)O + [H] (hydrogen atom) | 420
O-H: C#CCCOS([O])(=O)=O + [H] (hydrogen atom) | 458
C-C: [C]#C + [CH2]COS(=O)(=O)O | 524
C-H: [C]#CCCOS(=O)(=O)O + [H] (hydrogen atom) | 559

## C=CC(CC#N)=NC

C-N: C=CC(=[N])CC#N + [CH3] (methyl radical) | 313
C-C: C=C[C]=NC + [CH2]C#N | 323
C-H: [CH2]N=C(C=C)CC#N + [H] (hydrogen atom) | 345
C-H: C=CC([CH]C#N)=NC + [H] (hydrogen atom) | 362
C-C: [CH]=C (vinyl radical) + CN=[C]CC#N | 422
C-H: C=[C]C(CC#N)=NC + [H] (hydrogen atom) | 428
C-C: [CH2]C(C=C)=NC + [C]#N | 459
C-H: [CH]=CC(CC#N)=NC + [H] (hydrogen atom) | 463